## Bond lengths and angles, computed (isolated molecules, atoms numbered as in the SMILES, hydrogens last)

### COC/C=C\C=C\F

bond: length (Å)
C1-O2: 1.411
O2-C3: 1.417
C3-C4: 1.497
C4=C5: 1.341
C5-C6: 1.452
C6=C7: 1.331
C7-F8: 1.339

angle: value (degrees)
C1-O2-C3: 112.0
O2-C3-C4: 111.9
C3-C4-C5: 126.7
C4-C5-C6: 126.3
C5-C6-C7: 121.0
C6-C7-F8: 121.5

### COP(=O)(OC)OCCCS

bond: length (Å)
C1-O2: 1.436
O2-P3: 1.575
P3=O4: 1.458
P3-O5: 1.570
O5-C6: 1.435
P3-O7: 1.571
O7-C8: 1.445
C8-C9: 1.509
C9-C10: 1.523
C10-S11: 1.816

angle: value (degrees)
C1-O2-P3: 118.0
O2-P3-O4: 115.5
O2-P3-O5: 102.6
O2-P3-O7: 102.0
O4-P3-O5: 115.8
O4-P3-O7: 116.1
O5-P3-O7: 102.7
P3-O5-C6: 118.2
P3-O7-C8: 117.7
O7-C8-C9: 108.0
C8-C9-C10: 113.3
C9-C10-S11: 114.6

### C[C@H](c1ccncc1)[C@H]1CC[C@H]2NCCCCC[C@@H]2C1

bond: length (Å)
C1-C2: 1.530
C2-C3: 1.509
C3:C4: 1.395
C4:C5: 1.388
C5:N6: 1.337
N6:C7: 1.334
C7:C8: 1.391
C2-C9: 1.536
C9-C10: 1.521
C10-C11: 1.528
C11-C12: 1.538
C12-N13: 1.459
N13-C14: 1.461
C14-C15: 1.536
C15-C16: 1.523
C16-C17: 1.523
C17-C18: 1.530
C18-C19: 1.537
C19-C20: 1.545
C8:C3: 1.391
C20-C9: 1.536
C19-C12: 1.534

angle: value (degrees)
C1-C2-C3: 110.3
C1-C2-C9: 112.0
C3-C2-C9: 111.2
C2-C3-C4: 121.6
C2-C3-C8: 121.8
C4-C3-C8: 116.6
C3-C4-C5: 119.5
C4-C5-N6: 124.0
C5-N6-C7: 116.3
N6-C7-C8: 123.9
C7-C8-C3: 119.7
C2-C9-C10: 112.9
C2-C9-C20: 111.7
C10-C9-C20: 108.6

### C[C@H](c1ccncc1)[C@H]1CC[C@@H]2NCCCCC[C@H]2C1

bond: length (Å)
C1-C2: 1.530
C2-C3: 1.509
C3:C4: 1.391
C4:C5: 1.391
C5:N6: 1.334
N6:C7: 1.337
C7:C8: 1.388
C2-C9: 1.539
C9-C10: 1.527
C10-C11: 1.522
C11-C12: 1.523
C12-N13: 1.460
N13-C14: 1.467
C14-C15: 1.523
C15-C16: 1.524
C16-C17: 1.530
C17-C18: 1.542
C18-C19: 1.530
C19-C20: 1.530
C8:C3: 1.395
C20-C9: 1.526
C19-C12: 1.529

angle: value (degrees)
C1-C2-C3: 109.8
C1-C2-C9: 112.9
C3-C2-C9: 111.2
C2-C3-C4: 121.8
C2-C3-C8: 121.5
C4-C3-C8: 116.7
C3-C4-C5: 119.6
C4-C5-N6: 123.9
C5-N6-C7: 116.3
N6-C7-C8: 124.0
C7-C8-C3: 119.5
C2-C9-C10: 111.0
C2-C9-C20: 112.1
C10-C9-C20: 109.8

### N#CCOC(=O)OCC(=O)O

bond: length (Å)
N1#C2: 1.155
C2-C3: 1.468
C3-O4: 1.423
O4-C5: 1.340
C5=O6: 1.198
C5-O7: 1.332
O7-C8: 1.416
C8-C9: 1.512
C9=O10: 1.197
C9-O11: 1.343

angle: value (degrees)
N1-C2-C3: 178.9
C2-C3-O4: 111.4
C3-O4-C5: 113.5
O4-C5-O6: 125.8
O4-C5-O7: 107.6
O6-C5-O7: 126.5
C5-O7-C8: 113.4
O7-C8-C9: 110.6
C8-C9-O10: 125.3
C8-C9-O11: 110.0
O10-C9-O11: 124.6

### CC(C)[C@H](F)Sc1nncc(C#CCO)c1NN

bond: length (Å)
C1-C2: 1.523
C2-C3: 1.523
C2-C4: 1.518
C4-F5: 1.387
C4-S6: 1.809
S6-C7: 1.775
C7:N8: 1.317
N8:N9: 1.339
N9:C10: 1.321
C10:C11: 1.405
C11-C12: 1.428
C12#C13: 1.210
C13-C14: 1.466
C14-O15: 1.415
C11:C16: 1.397
C16-N17: 1.368
N17-N18: 1.409
C16:C7: 1.422

angle: value (degrees)
C1-C2-C3: 111.9
C1-C2-C4: 112.5
C3-C2-C4: 110.8
C2-C4-F5: 109.3
C2-C4-S6: 111.9
F5-C4-S6: 109.2
C4-S6-C7: 99.2
S6-C7-N8: 116.9
S6-C7-C16: 118.7
N8-C7-C16: 124.4
C7-N8-N9: 120.6
N8-N9-C10: 117.8
N9-C10-C11: 125.4
C10-C11-C12: 118.2